## Tautomers (calculated, isolated molecules, 298.15 K, ±0.02 eV)

tautomer A,tautomer B,ΔH (A to B) (eV),ΔG (A to B) (eV)
CC1CC(=[N+]([O-])O)CCC1N(C)C,CC1CC([N+](=O)[O-])CCC1N(C)C,-0.526,-0.527
COCC=COCC=C(C)O,COCC=COCCC(C)=O,-0.424,-0.446
C=C(O)CCOC=CCOC,COCC=COCCC(C)=O,-0.470,-0.495
C=C(O)OCOc1cccc(CN)c1,CC(=O)OCOc1cccc(CN)c1,-1.095,-1.125